Computed tautomeric equilibria (isolated molecules, 298.15 K, from a machine-learned potential, ±1.7 kJ/mol)

tautomer A,tautomer B,ΔH (A to B) (kJ/mol),ΔG (A to B) (kJ/mol)
N=C(O)c1csc(C(=O)O)n1,NC(=O)c1csc(C(=O)O)n1,-51,-53
OC#CC=CC1CCC1,O=C=CC=CC1CCC1,-130,-124
C=CC1CCCC1=CO,C=CC1CCCC1C=O,-24,-26